# Isomers (computed, gas phase, 298.15 K, ±0.015 eV)

## C13H11F3N4O3S

isomer: ΔH relative to the lowest isomer listed (eV)
- COc1c(F)c(/C=N\c2nnsn2)c(CCO)c(C=O)c1C(F)F: 0.074
- COc1c(F)c(/C=N/c2nnsn2)c(CCO)c(C=O)c1C(F)F: 0.000

## C4H8O2S

- COC(=S)CCO: 0.851
- CC(=S)OCCO: 0.813
- COCC(=O)SC: 0.803
- COCCC(=O)S: 0.749
- COCSC(C)=O: 0.698
- O=C(S)CCCO: 0.292
- COC(=O)CSC: 0.230
- CSC(=O)CCO: 0.220
- CC(=O)SCCO: 0.217
- CCC(=O)SCO: 0.202
- CCOC(=O)CS: 0.079
- CCC(=O)OCS: 0.000